Bonds broken and formed (computed, gas phase, 298.15 K, bond dissociation enthalpies in kJ/mol, ±2 kJ/mol)

CN(C)C1CC(c2ccccc2)OC1=O + hydrogen sulfide (S) -> thiophenol (Sc1ccccc1) + CN(C)C1CCOC1=O; broken C-C in CN(C)C1CC(c2ccccc2)OC1=O 425, S-H in hydrogen sulfide (S) 380; formed C-S in thiophenol (Sc1ccccc1) 366, C-H in CN(C)C1CCOC1=O 406; ΔH 805 - 772 = 33 kJ/mol

C#CCCC(Br)c1ccccc1 + ammonia (N) -> C#CCCC(N)c1ccccc1 + hydrogen bromide (Br); broken C-Br in C#CCCC(Br)c1ccccc1 251, N-H in ammonia (N) 449; formed C-N in C#CCCC(N)c1ccccc1 317, Br-H in hydrogen bromide (Br) 365; ΔH 700 - 682 = 18 kJ/mol

CC(C)(C)c1cc(Cl)ccn1 + hydrogen sulfide (S) -> CC(C)(C)S + Clc1ccncc1; broken C-C in CC(C)(C)c1cc(Cl)ccn1 405, S-H in hydrogen sulfide (S) 380; formed C-S in CC(C)(C)S 305, C-H in Clc1ccncc1 450; ΔH 785 - 755 = 30 kJ/mol

CSCC(C)(C)C(C)C + hydrogen fluoride (F) -> CSCF + CC(C)C(C)C; broken C-C in CSCC(C)(C)C(C)C 325, F-H in hydrogen fluoride (F) 570; formed C-F in CSCF 438, C-H in CC(C)C(C)C 404; ΔH 895 - 842 = 53 kJ/mol

C=C(C)C(O)=CC(=O)Cc1cccs1 + chloromethane (CCl) -> methane (C) + C=C(C)C(O)=CC(=O)Cc1ccc(Cl)s1; broken H-C in C=C(C)C(O)=CC(=O)Cc1cccs1 492, C-Cl in chloromethane (CCl) 350; formed H-C in methane (C) 438, C-Cl in C=C(C)C(O)=CC(=O)Cc1ccc(Cl)s1 408; ΔH 842 - 846 = -4 kJ/mol